**Computed proton affinities (gas phase, 298.15 K, ±0.02 eV)**

**C1OCC2SCCC2O1**

ion formed         atom  proton affinity (eV)
C1OCC2[SH+]CCC2O1  S     8.965
C1OC2CCSC2C[OH+]1  O     8.600
C1OCC2SCCC2[OH+]1  O     8.547

**O=[N+]([O-])c1ccc2ccc(CO)cc2n1**

ion formed                           atom  proton affinity (eV)
O=[N+]([O-])c1ccc2ccc(CO)cc2[nH+]1   N     9.495
O=[N+]([O-])c1ccc2ccc(C[OH2+])cc2n1  O     8.002

**NCNC(=O)c1cccc(N)c1**

ion formed                atom  proton affinity (eV)
NCNC(=[OH+])c1cccc(N)c1   O     9.810
Nc1cccc(C(=O)NC[NH3+])c1  N     9.761
NCNC(=O)c1cccc([NH3+])c1  N     9.056

**O[SiH2]CC(F)(F)F**

ion formed             atom  proton affinity (eV)
[OH2+][SiH2]CC(F)(F)F  O     7.767

**NCC1CCC(C(F)(F)F)C1**

ion formed                atom  proton affinity (eV)
[NH3+]CC1CCC(C(F)(F)F)C1  N     9.561

**CP(C)CC(=N)[SiH3]**

ion formed              atom  proton affinity (eV)
C[PH+](C)CC(=N)[SiH3]   P     10.113
CP(C)CC(=[NH2+])[SiH3]  N     9.842